Computed reaction thermochemistry (isolated molecules, 298.15 K, ±1.1 kcal/mol)

reaction: type | heat of reaction (kcal/mol)
CC(Cl)OC(=O)c1nnoc1S(N)(=O)=O + ClCl → CC(Cl)(Cl)OC(=O)c1nnoc1S(N)(=O)=O + Cl: chlorination of a saturated carbon | -22.7
CC(Cl)Oc1nc(CC(O)OC(F)(F)F)cc(NC(=O)CCN)n1 + ClCl → CC(Cl)Oc1nc(CC(O)OC(F)(F)F)c(Cl)c(NC(=O)CCN)n1 + Cl: chlorination of the aromatic ring | -20.2
CC(Cl)c1c(N(C)c2ccccc2S(C)(=O)=O)ncc2[nH]nnc12 + ClCl → CC(Cl)c1c(N(C)c2c(Cl)cccc2S(C)(=O)=O)ncc2[nH]nnc12 + Cl: chlorination of the aromatic ring | -26.8
CC(Cl)c1cc(Cl)c(S(C)(=O)=O)c(NO)c1 + O → CC(O)c1cc(Cl)c(S(C)(=O)=O)c(NO)c1 + Cl: exchange of chlorine for hydroxyl | 4.0